Computed enthalpies of isomers (isolated molecules, 298.15 K)

C5H5N3O2 (±1.9 kJ/mol)

isomer           relative enthalpy (kJ/mol)
Nc1ccnc(OC=O)n1  0.0
COC(=O)c1ncncn1  74.5
O=C(O)Cc1cnncn1  110.0
COC(=O)c1cnncn1  171.1
COc1cnnc(C=O)n1  209.8
COC(=O)c1cnnnc1  230.0
O=COCc1cnnnc1    248.1

C13H20N2O3S2 (±4 kJ/mol)

isomer                                             relative enthalpy (kJ/mol)
CO[C@@]1(SCCOc2csnn2)C[C@@H]2CC[C@@H](O)[C@@H]2C1  0.0
C#CN1C[C@@H]2CCCCS[C@]2(C(C)=O)C[C@@H]1S(N)(=O)=O  39.8

C18H29N3O2 (±1.4 kJ/mol)

isomer                                                         relative enthalpy (kJ/mol)
CC(C)(C)[C@@H]1CCC[C@@H]2C[C@H](OC(=O)NNc3cc[nH]c3)[C@H]2C1    0.0
CC(C)(C)[C@@H]1CCC[C@@H]2C[C@@H](OC(=O)NNc3cc[nH]c3)[C@@H]2C1  3.8
CC(C)(C)[C@@H]1CCC[C@@H]2C[C@H](OC(=O)NNc3cc[nH]c3)[C@@H]2C1   5.6
CC(C)(C)[C@@H]1CCC[C@@H]2C[C@@H](OC(=O)NNc3cc[nH]c3)[C@H]2C1   7.7

C14H13ClO2 (±1.1 kJ/mol)

isomer                              relative enthalpy (kJ/mol)
C=C/C=C(/C(=O)CC(C)=O)c1ccc(Cl)cc1  0.0
C=C/C=C(\C(=O)CC(C)=O)c1ccc(Cl)cc1  8.1

C11H21NO3S2 (±1.1 kJ/mol)

isomer                                               relative enthalpy (kJ/mol)
COC(=O)[C@@H]1S[C@@H](O)[C@@](S)(C(C)(C)C)C[C@H]1N   0.0
COC(=O)[C@@H]1S[C@H](O)[C@@](S)(C(C)(C)C)C[C@H]1N    2.7
COC(=O)[C@@H]1S[C@@H](O)[C@@](S)(C(C)(C)C)C[C@@H]1N  17.5

C13H18NO3P (±3 kJ/mol)

isomer                                  relative enthalpy (kJ/mol)
COc1cccc(NC(=O)[C@@H](C(C)=O)P(C)C)c1   0.0
CP(C)[C@@H]1CCN[C@H](C(=O)Oc2ccccc2)O1  56.0

C15H26 (±1 kJ/mol)

isomer                               relative enthalpy (kJ/mol)
C1CC[C@@H]2CCCC[C@@H]3CCC[C@@]23CC1  0.0
C1CC[C@@H]2CCCC[C@@H]3CCC[C@]23CC1   0.4
C1CC[C@@H]2CCCC[C@H]3CCC[C@@]23CC1   1.6
C1CC[C@@H]2CCCC[C@H]3CCC[C@]23CC1    4.0

C14H14ClN (±1.1 kJ/mol)

isomer                                  relative enthalpy (kJ/mol)
C=C[C@@H](Cl)C[C@@H](C=C)c1ccc(C#N)cc1  0.0
C=C[C@@H](Cl)C[C@H](C=C)c1ccc(C#N)cc1   2.6